Relaxed molecules, calculated positions (Å). Atoms in the order of the SMILES, hydrogens last

## O=P(O)(O)c1cccc(CO)c1

Bonds of each atom but hydrogen, with their lengths:
O1: P2 1.46
P2: O1 1.46, O3 1.60, O4 1.58, C5 1.78
O3: P2 1.60, H13 0.96
O4: P2 1.58, H14 0.96
C5: P2 1.78, C6 1.39, C12 1.40
C6: C5 1.39, C7 1.39, H15 1.08
C7: C6 1.39, C8 1.40, H16 1.08
C8: C7 1.40, C9 1.40, H17 1.09
C9: C8 1.40, C10 1.50, C12 1.39
C10: C9 1.50, O11 1.42, H18 1.08, H19 1.09
O11: C10 1.42, H20 0.96
C12: C5 1.40, C9 1.39, H21 1.08

Double bond: O1=P2
Aromatic bonds: C5:C6, C5:C12, C6:C7, C7:C8, C8:C9, C9:C12

{"atoms": ["O", "P", "O", "O", "C", "C", "C", "C", "C", "C", "O", "C", "H", "H", "H", "H", "H", "H", "H", "H", "H"],
 "positions": [[1.06, -0.09, -3.11], [1.11, 1.0, -2.14], [0.39, 2.33, -2.65], [2.54, 1.56, -1.76], [0.43, 0.63, -0.54], [0.21, 1.62, 0.41], [-0.33, 1.28, 1.64], [-0.65, -0.05, 1.92], [-0.44, -1.05, 0.97], [-0.78, -2.48, 1.29], [-2.06, -2.62, 1.89], [0.1, -0.7, -0.26], [-0.3, 2.12, -3.28], [3.08, 1.76, -2.53], [0.46, 2.65, 0.19], [-0.51, 2.04, 2.39], [-1.09, -0.31, 2.88], [-0.7, -3.08, 0.39], [-0.08, -2.88, 2.02], [-2.71, -2.29, 1.27], [0.26, -1.45, -1.02]]}

## CC(C)NC(=S)NC(N)=O

Bonds of each atom but hydrogen, with their lengths:
C1: C2 1.53, H11 1.08, H12 1.09, H13 1.09
C2: C1 1.53, C3 1.52, N4 1.46, H14 1.09
C3: C2 1.52, H15 1.09, H16 1.09, H17 1.08
N4: C2 1.46, C5 1.32, H18 1.02
C5: N4 1.32, S6 1.66, N7 1.40
S6: C5 1.66
N7: C5 1.40, C8 1.38, H19 1.01
C8: N7 1.38, N9 1.37, O10 1.21
N9: C8 1.37, H20 1.00, H21 1.00
O10: C8 1.21

Double bonds: C5=S6, C8=O10

{"atoms": ["C", "C", "C", "N", "C", "S", "N", "C", "N", "O", "H", "H", "H", "H", "H", "H", "H", "H", "H", "H", "H"],
 "positions": [[1.33, 1.43, -1.63], [1.57, 0.34, -0.59], [2.46, 0.82, 0.55], [0.3, -0.11, -0.02], [-0.48, -1.01, -0.59], [-0.18, -1.84, -2.0], [-1.68, -1.29, 0.08], [-2.17, -0.7, 1.23], [-3.39, -1.19, 1.61], [-1.57, 0.14, 1.87], [0.67, 1.07, -2.41], [0.89, 2.31, -1.16], [2.28, 1.72, -2.09], [2.01, -0.53, -1.08], [1.99, 1.65, 1.07], [3.41, 1.16, 0.15], [2.64, 0.02, 1.26], [-0.05, 0.31, 0.84], [-2.21, -2.01, -0.38], [-3.83, -0.66, 2.34], [-3.99, -1.62, 0.94]]}

## C=C[C@@H](S/C=C\CC(C)=O)C(C)(C)C

Bonds of each atom but hydrogen, with their lengths:
C1: C2 1.33, H15 1.09, H16 1.08
C2: C1 1.33, C3 1.49, H17 1.09
C3: C2 1.49, S4 1.84, C11 1.55, H18 1.09
S4: C3 1.84, C5 1.74
C5: S4 1.74, C6 1.34, H19 1.08
C6: C5 1.34, C7 1.51, H20 1.08
C7: C6 1.51, C8 1.52, H21 1.09, H22 1.09
C8: C7 1.52, C9 1.51, O10 1.21
C9: C8 1.51, H23 1.08, H24 1.09, H25 1.10
O10: C8 1.21
C11: C3 1.55, C12 1.53, C13 1.53, C14 1.53
C12: C11 1.53, H26 1.09, H27 1.08, H28 1.09
C13: C11 1.53, H29 1.10, H30 1.09, H31 1.08
C14: C11 1.53, H32 1.09, H33 1.10, H34 1.08

Double bonds: C1=C2, C5=C6, C8=O10

{"atoms": ["C", "C", "C", "S", "C", "C", "C", "C", "C", "O", "C", "C", "C", "C", "H", "H", "H", "H", "H", "H", "H", "H", "H", "H", "H", "H", "H", "H", "H", "H", "H", "H", "H", "H"],
 "positions": [[-1.63, -0.75, 2.69], [-0.51, -0.82, 1.97], [-0.49, -1.07, 0.5], [0.17, 0.43, -0.34], [-1.12, 1.54, 0.04], [-0.97, 2.87, 0.14], [0.34, 3.6, 0.0], [0.45, 4.22, -1.38], [0.85, 3.29, -2.5], [0.22, 5.39, -1.57], [0.31, -2.32, 0.07], [0.12, -2.55, -1.43], [1.8, -2.19, 0.38], [-0.26, -3.52, 0.82], [-1.61, -0.55, 3.76], [-2.6, -0.89, 2.24], [0.45, -0.66, 2.45], [-1.52, -1.19, 0.15], [-2.1, 1.1, 0.15], [-1.85, 3.47, 0.3], [0.39, 4.41, 0.73], [1.16, 2.9, 0.17], [0.8, 3.81, -3.45], [1.86, 2.92, -2.32], [0.19, 2.41, -2.51], [0.53, -1.73, -2.02], [-0.93, -2.65, -1.68], [0.63, -3.47, -1.73], [1.97, -2.03, 1.45], [2.25, -1.36, -0.16], [2.31, -3.1, 0.09], [-1.33, -3.62, 0.64], [0.23, -4.44, 0.47], [-0.1, -3.44, 1.89]]}